## Conformers, calculated (isolated molecules, atoms numbered as in the SMILES, hydrogens last, ±0.4 kJ/mol)

### CC[C@@]1(SCN2[C@@H](CN)SCCC[C@H]2[C@H](C)O)COC[C@@H]1SC

conformer: shape, energy above the lowest (kJ/mol)
- 1: C1-C2-C3-S4 170°; C2-C3-S4-C5 174°; C3-S4-C5-N6 175°; S4-C5-N6-C7 101°; N6-C7-C8-N9 -166°; hydrogen bond O17-H···N6 2.27 Å, 0.00
- 2: C1-C2-C3-S4 165°; C2-C3-S4-C5 56°; C3-S4-C5-N6 160°; S4-C5-N6-C7 63°; N6-C7-C8-N9 -176°; hydrogen bond O17-H···N6 2.19 Å, 9.48
- 3: C1-C2-C3-S4 53°; C2-C3-S4-C5 43°; C3-S4-C5-N6 105°; S4-C5-N6-C7 77°; N6-C7-C8-N9 -52°; hydrogen bond O17-H···N9 1.90 Å, 10.50
- 4: C1-C2-C3-S4 63°; C2-C3-S4-C5 75°; C3-S4-C5-N6 -151°; S4-C5-N6-C7 -140°; N6-C7-C8-N9 -161°; hydrogen bond O17-H···N6 2.17 Å, 15.56
- 5: C1-C2-C3-S4 175°; C2-C3-S4-C5 -49°; C3-S4-C5-N6 -176°; S4-C5-N6-C7 104°; N6-C7-C8-N9 -63°, 18.67

### CC[C@@]1(SCN2[C@@H]([C@H](C)O)CCCS[C@@H]2CN)COC[C@H]1SC

- 1: C1-C2-C3-S4 -57°; C2-C3-S4-C5 -59°; C3-S4-C5-N6 -82°; S4-C5-N6-C7 -69°; N6-C7-C8-C9 -53°, 0.00
- 2: C1-C2-C3-S4 -65°; C2-C3-S4-C5 170°; C3-S4-C5-N6 173°; S4-C5-N6-C7 -90°; N6-C7-C8-C9 -67°, 7.73
- 3: C1-C2-C3-S4 -65°; C2-C3-S4-C5 169°; C3-S4-C5-N6 153°; S4-C5-N6-C7 -83°; N6-C7-C8-C9 -63°, 8.87
- 4: C1-C2-C3-S4 -145°; C2-C3-S4-C5 -56°; C3-S4-C5-N6 -76°; S4-C5-N6-C7 -64°; N6-C7-C8-C9 -147°, 12.79
- 5: C1-C2-C3-S4 57°; C2-C3-S4-C5 75°; C3-S4-C5-N6 -68°; S4-C5-N6-C7 -67°; N6-C7-C8-C9 -153°, 15.58

### C=C[C@@H]1C[C@@H]1CN

- 1: C1-C2-C3-C4 -150°; C4-C5-C6-N7 -150°; C5-C6-N7-H17 63°, 0.00
- 2: C1-C2-C3-C4 -22°; C4-C5-C6-N7 85°; C5-C6-N7-H17 -179°, 6.74
- 3: C1-C2-C3-C4 -24°; C4-C5-C6-N7 -153°; C5-C6-N7-H17 -178°, 7.52
- 4: C1-C2-C3-C4 -17°; C4-C5-C6-N7 79°; C5-C6-N7-H17 60°, 9.61
- 5: C1-C2-C3-C4 115°; C4-C5-C6-N7 -162°; C5-C6-N7-H17 -176°, 12.73

### C=C[C@@H]1C[C@H]1CN

- 1: C1-C2-C3-C4 93°; C4-C5-C6-N7 156°; C5-C6-N7-H17 -62°, 0.00
- 2: C1-C2-C3-C4 90°; C4-C5-C6-N7 152°; C5-C6-N7-H17 63°, 0.23
- 3: C1-C2-C3-C4 39°; C4-C5-C6-N7 -85°; C5-C6-N7-H17 180°, 2.42
- 4: C1-C2-C3-C4 27°; C4-C5-C6-N7 41°; C5-C6-N7-H17 -161°, 5.20
- 5: C1-C2-C3-C4 34°; C4-C5-C6-N7 -78°; C5-C6-N7-H17 -60°, 6.04